Tautomeric equilibria, computed (isolated molecules, 298.15 K, ±0.4 to 0.8 kcal/mol):

tautomer A                              tautomer B                          ΔH (A to B) (kcal/mol)  ΔG (A to B) (kcal/mol)
C#Cc1n[nH]c(=O)s1                       C#Cc1nnc(O)s1                       11.8                    11.9
C#Cc1nc(=NC(C)=O)cn[nH]1                C#Cc1nncc(NC(C)=O)n1                -11.8                   -11.6
C#Cc1nncc(=NC(=C)O)[nH]1                C#Cc1nncc(NC(C)=O)n1                -29.3                   -30.1
C#Cc1nc(=NC(=C)O)cn[nH]1                C#Cc1nncc(NC(C)=O)n1                -25.0                   -25.9
C#Cc1nncc(NC(=C)O)n1                    C#Cc1nncc(NC(C)=O)n1                -20.5                   -21.5
C#CC1=NN=CC(OCC)C1=O                    C#Cc1nncc(OCC)c1O                   -27.3                   -26.4
C#Cc1n[nH]cc(OCC)c1=O                   C#Cc1nncc(OCC)c1O                   -0.8                    -0.3
C#CC1=C(N=N)SNN1                        C#Cc1nnsc1NN                        -34.8                   -35.0
C#Cc1n[nH]sc1=NN                        C#Cc1nnsc1NN                        -8.3                    -8.3
C#Cc1nc(=NCC(C2CCCS2)S(N)(=O)=O)o[nH]1  C#Cc1noc(NCC(C2CCCS2)S(N)(=O)=O)n1  -25.8                   -25.2
C#Cc1noc(=NCC(C2CCCS2)S(N)(=O)=O)[nH]1  C#Cc1noc(NCC(C2CCCS2)S(N)(=O)=O)n1  -14.1                   -14.4
C#Cc1nsc(S(N)(=O)=O)c1C(S)N=c1nns[nH]1  C#Cc1nsc(S(N)(=O)=O)c1C(S)Nc1nnsn1  -18.5                   -18.9